## Calculated vibrations (isolated molecules, harmonic)

### NC(=O)[C@H]1CC[C@H](NC[C@@H]2CCCCc3cccnc32)CS1, C17H25N3OS

Harmonic vibrations (cm^-1): 9, 30, 32, 49, 56, 80, 98, 118, 134, 164, 176, 181, 223, 240, 269, 280, 291, 316, 326, 347, 354, 368, 384, 410, 439, 454, 473, 500, 510, 548, 566, 598, 610, 628, 642, 728, 734, 748, 780, 791, 794, 807, 818, 825, 832, 842, 864, 891, 897, 956, 960, 970, 976, 979, 994, 997, 1026, 1052, 1072, 1080, 1086, 1097, 1104, 1111, 1116, 1127, 1142, 1152, 1172, 1175, 1192, 1216, 1222, 1244, 1248, 1254, 1264, 1281, 1291, 1292, 1303, 1311, 1316, 1320, 1348, 1354, 1373, 1376, 1377, 1379, 1383, 1390, 1402, 1408, 1415, 1466, 1473, 1486, 1489, 1490, 1492, 1497, 1501, 1504, 1512, 1528, 1619, 1620, 1639, 1763, 2991, 3021, 3024, 3032, 3033, 3033, 3035, 3040, 3048, 3049, 3066, 3070, 3072, 3073, 3082, 3085, 3092, 3096, 3105, 3171, 3175, 3208, 3503, 3590, 3731
Zero-point energy: 1071 kJ/mol
Entropy at 298.15 K (vibrations below 60 cm^-1 counted as 60): 624.4 J/(mol K)
Rotational constants (GHz): 0.666, 0.100, 0.092

### NC(=O)[C@H]1CC[C@@H](NC[C@H]2CCCCc3cccnc32)CS1, C17H25N3OS

Harmonic vibrations (cm^-1): 13, 18, 35, 48, 60, 78, 111, 130, 135, 176, 197, 202, 235, 250, 263, 293, 310, 330, 341, 351, 368, 386, 406, 422, 456, 464, 484, 497, 530, 535, 582, 593, 617, 636, 651, 663, 711, 733, 773, 774, 784, 802, 810, 829, 838, 858, 865, 884, 914, 952, 960, 962, 976, 989, 994, 997, 1014, 1038, 1070, 1077, 1091, 1097, 1100, 1111, 1120, 1128, 1144, 1152, 1168, 1185, 1188, 1198, 1217, 1229, 1238, 1245, 1268, 1280, 1284, 1288, 1292, 1303, 1313, 1319, 1352, 1356, 1360, 1367, 1372, 1383, 1386, 1388, 1395, 1400, 1410, 1466, 1474, 1482, 1489, 1490, 1491, 1499, 1504, 1507, 1521, 1527, 1618, 1624, 1636, 1768, 2931, 3008, 3016, 3019, 3030, 3030, 3038, 3046, 3048, 3056, 3060, 3067, 3072, 3082, 3089, 3092, 3097, 3102, 3112, 3168, 3173, 3207, 3512, 3591, 3728
Zero-point energy: 1071 kJ/mol
Entropy at 298.15 K (vibrations below 60 cm^-1 counted as 60): 616.5 J/(mol K)
Rotational constants (GHz): 0.535, 0.122, 0.113

### C=C(CO/C=C/c1ccc(F)cc1)C1CCC1, C15H17FO

Harmonic vibrations (cm^-1): 22, 27, 40, 69, 72, 124, 146, 156, 187, 218, 263, 303, 318, 354, 386, 408, 423, 432, 486, 496, 529, 581, 599, 639, 648, 724, 728, 758, 796, 810, 818, 828, 857, 886, 910, 920, 924, 941, 954, 959, 962, 973, 978, 997, 1032, 1033, 1055, 1068, 1111, 1141, 1176, 1184, 1201, 1243, 1250, 1254, 1260, 1265, 1270, 1282, 1290, 1297, 1310, 1324, 1341, 1368, 1392, 1406, 1443, 1457, 1483, 1492, 1495, 1518, 1552, 1634, 1657, 1694, 1696, 3029, 3033, 3062, 3067, 3069, 3094, 3117, 3127, 3139, 3143, 3180, 3187, 3195, 3201, 3214, 3215, 3234
Zero-point energy: 745 kJ/mol
Entropy at 298.15 K (vibrations below 60 cm^-1 counted as 60): 531.3 J/(mol K)
Rotational constants (GHz): 0.911, 0.198, 0.188